## Bond strengths, calculated (gas phase, 298.15 K, machine-learned potential, ±2 kJ/mol)

### BrCCCc1ccco1

{"bond": "C-H", "radicals_formed": "BrCCCc1[c]cco1 + hydrogen atom ([H])", "bond_dissociation_enthalpy_kj_per_mol": 503.2}
{"bond": "C-H", "radicals_formed": "BrCCCc1c[c]co1 + hydrogen atom ([H])", "bond_dissociation_enthalpy_kj_per_mol": 501.3}
{"bond": "C-H", "radicals_formed": "BrCCCc1cc[c]o1 + hydrogen atom ([H])", "bond_dissociation_enthalpy_kj_per_mol": 500.9}
{"bond": "C-C", "radicals_formed": "[CH2]CCBr + [c]1ccco1", "bond_dissociation_enthalpy_kj_per_mol": 474.8}
{"bond": "C-H", "radicals_formed": "Br[CH]CCc1ccco1 + hydrogen atom ([H])", "bond_dissociation_enthalpy_kj_per_mol": 415.9}
{"bond": "C-H", "radicals_formed": "BrC[CH]Cc1ccco1 + hydrogen atom ([H])", "bond_dissociation_enthalpy_kj_per_mol": 405.9}
{"bond": "C-C", "radicals_formed": "[CH2]Br + [CH2]Cc1ccco1", "bond_dissociation_enthalpy_kj_per_mol": 384.0}
{"bond": "C-H", "radicals_formed": "BrCC[CH]c1ccco1 + hydrogen atom ([H])", "bond_dissociation_enthalpy_kj_per_mol": 360.2}
{"bond": "C-C", "radicals_formed": "[CH2]CBr + [CH2]c1ccco1", "bond_dissociation_enthalpy_kj_per_mol": 307.6}
{"bond": "C-Br", "radicals_formed": "bromine atom ([Br]) + [CH2]CCc1ccco1", "bond_dissociation_enthalpy_kj_per_mol": 302.4}

### C=CCC=NCOC

{"bond": "C-H", "radicals_formed": "[CH]=CCC=NCOC + hydrogen atom ([H])", "bond_dissociation_enthalpy_kj_per_mol": 465.4}
{"bond": "C-H", "radicals_formed": "C=[C]CC=NCOC + hydrogen atom ([H])", "bond_dissociation_enthalpy_kj_per_mol": 453.6}
{"bond": "C-H", "radicals_formed": "C=CC[C]=NCOC + hydrogen atom ([H])", "bond_dissociation_enthalpy_kj_per_mol": 409.8}
{"bond": "C-H", "radicals_formed": "[CH2]OCN=CCC=C + hydrogen atom ([H])", "bond_dissociation_enthalpy_kj_per_mol": 404.0}
{"bond": "C-C", "radicals_formed": "vinyl radical ([CH]=C) + [CH2]C=NCOC", "bond_dissociation_enthalpy_kj_per_mol": 372.7}
{"bond": "C-O", "radicals_formed": "C=CCC=NC[O] + methyl radical ([CH3])", "bond_dissociation_enthalpy_kj_per_mol": 344.8}
{"bond": "C-H", "radicals_formed": "C=CCC=N[CH]OC + hydrogen atom ([H])", "bond_dissociation_enthalpy_kj_per_mol": 338.7}
{"bond": "C-H", "radicals_formed": "C=C[CH]C=NCOC + hydrogen atom ([H])", "bond_dissociation_enthalpy_kj_per_mol": 323.1}
{"bond": "C-O", "radicals_formed": "[CH2]N=CCC=C + methoxy radical (C[O])", "bond_dissociation_enthalpy_kj_per_mol": 319.1}
{"bond": "C-C", "radicals_formed": "allyl radical ([CH2]C=C) + [CH]=NCOC", "bond_dissociation_enthalpy_kj_per_mol": 317.3}
{"bond": "C-N", "radicals_formed": "C=CCC=[N] + [CH2]OC", "bond_dissociation_enthalpy_kj_per_mol": 310.2}

### C=CCCC(C=C)CN

{"bond": "C-H", "radicals_formed": "[CH]=CC(CN)CCC=C + hydrogen atom ([H])", "bond_dissociation_enthalpy_kj_per_mol": 468.3}
{"bond": "C-H", "radicals_formed": "[CH]=CCCC(C=C)CN + hydrogen atom ([H])", "bond_dissociation_enthalpy_kj_per_mol": 465.2}
{"bond": "C-H", "radicals_formed": "C=[C]CCC(C=C)CN + hydrogen atom ([H])", "bond_dissociation_enthalpy_kj_per_mol": 450.2}
{"bond": "C-H", "radicals_formed": "C=[C]C(CN)CCC=C + hydrogen atom ([H])", "bond_dissociation_enthalpy_kj_per_mol": 448.5}
{"bond": "N-H", "radicals_formed": "C=CCCC(C=C)C[NH] + hydrogen atom ([H])", "bond_dissociation_enthalpy_kj_per_mol": 421.1}
{"bond": "C-C", "radicals_formed": "C=CCC[CH]CN + vinyl radical ([CH]=C)", "bond_dissociation_enthalpy_kj_per_mol": 420.2}
{"bond": "C-C", "radicals_formed": "vinyl radical ([CH]=C) + [CH2]CC(C=C)CN", "bond_dissociation_enthalpy_kj_per_mol": 419.4}
{"bond": "C-H", "radicals_formed": "C=CC[CH]C(C=C)CN + hydrogen atom ([H])", "bond_dissociation_enthalpy_kj_per_mol": 416.1}
{"bond": "C-H", "radicals_formed": "C=CCCC([CH]N)C=C + hydrogen atom ([H])", "bond_dissociation_enthalpy_kj_per_mol": 390.2}
{"bond": "C-N", "radicals_formed": "[CH2]C(C=C)CCC=C + amino radical ([NH2])", "bond_dissociation_enthalpy_kj_per_mol": 362.9}
{"bond": "C-H", "radicals_formed": "C=C[CH]CC(C=C)CN + hydrogen atom ([H])", "bond_dissociation_enthalpy_kj_per_mol": 357.8}
{"bond": "C-H", "radicals_formed": "C=CCC[C](C=C)CN + hydrogen atom ([H])", "bond_dissociation_enthalpy_kj_per_mol": 352.4}
{"bond": "C-C", "radicals_formed": "[CH2]CC=C + C=C[CH]CN", "bond_dissociation_enthalpy_kj_per_mol": 317.9}
{"bond": "C-C", "radicals_formed": "allyl radical ([CH2]C=C) + [CH2]C(C=C)CN", "bond_dissociation_enthalpy_kj_per_mol": 313.7}
{"bond": "C-C", "radicals_formed": "C=C[CH]CCC=C + [CH2]N", "bond_dissociation_enthalpy_kj_per_mol": 285.9}

### CCC(COC)C(=O)NCS

{"bond": "N-H", "radicals_formed": "CCC(COC)C(=O)[N]CS + hydrogen atom ([H])", "bond_dissociation_enthalpy_kj_per_mol": 465.7}
{"bond": "C-H", "radicals_formed": "[CH2]CC(COC)C(=O)NCS + hydrogen atom ([H])", "bond_dissociation_enthalpy_kj_per_mol": 424.1}
{"bond": "C-H", "radicals_formed": "C[CH]C(COC)C(=O)NCS + hydrogen atom ([H])", "bond_dissociation_enthalpy_kj_per_mol": 416.3}
{"bond": "C-H", "radicals_formed": "[CH2]OCC(CC)C(=O)NCS + hydrogen atom ([H])", "bond_dissociation_enthalpy_kj_per_mol": 411.9}
{"bond": "C-N", "radicals_formed": "CCC([C]=O)COC + [NH]CS", "bond_dissociation_enthalpy_kj_per_mol": 411.5}
{"bond": "C-H", "radicals_formed": "CCC([CH]OC)C(=O)NCS + hydrogen atom ([H])", "bond_dissociation_enthalpy_kj_per_mol": 398.1}
{"bond": "C-H", "radicals_formed": "CCC(COC)C(=O)N[CH]S + hydrogen atom ([H])", "bond_dissociation_enthalpy_kj_per_mol": 385.6}
{"bond": "C-H", "radicals_formed": "CC[C](COC)C(=O)NCS + hydrogen atom ([H])", "bond_dissociation_enthalpy_kj_per_mol": 383.9}
{"bond": "C-N", "radicals_formed": "CCC(COC)C([NH])=O + [CH2]S", "bond_dissociation_enthalpy_kj_per_mol": 382.2}
{"bond": "C-C", "radicals_formed": "CC[CH]COC + O=[C]NCS", "bond_dissociation_enthalpy_kj_per_mol": 377.6}
{"bond": "C-C", "radicals_formed": "methyl radical ([CH3]) + [CH2]C(COC)C(=O)NCS", "bond_dissociation_enthalpy_kj_per_mol": 376.0}
{"bond": "S-H", "radicals_formed": "CCC(COC)C(=O)NC[S] + hydrogen atom ([H])", "bond_dissociation_enthalpy_kj_per_mol": 370.1}
{"bond": "C-O", "radicals_formed": "[CH2]C(CC)C(=O)NCS + methoxy radical (C[O])", "bond_dissociation_enthalpy_kj_per_mol": 365.8}
{"bond": "C-O", "radicals_formed": "CCC(C[O])C(=O)NCS + methyl radical ([CH3])", "bond_dissociation_enthalpy_kj_per_mol": 355.8}
{"bond": "C-C", "radicals_formed": "ethyl radical ([CH2]C) + COC[CH]C(=O)NCS", "bond_dissociation_enthalpy_kj_per_mol": 355.2}
{"bond": "C-C", "radicals_formed": "CC[CH]C(=O)NCS + [CH2]OC", "bond_dissociation_enthalpy_kj_per_mol": 340.8}
{"bond": "C-S", "radicals_formed": "[CH2]NC(=O)C(CC)COC + sulfanyl radical ([SH])", "bond_dissociation_enthalpy_kj_per_mol": 288.5}

### CC(C)(C)CC=Cc1cccc(CO)c1

{"bond": "C-C", "radicals_formed": "[CH]=CCC(C)(C)C + OCc1c[c]ccc1", "bond_dissociation_enthalpy_kj_per_mol": 488.9}
{"bond": "C-H", "radicals_formed": "CC(C)(C)CC=Cc1[c]ccc(CO)c1 + hydrogen atom ([H])", "bond_dissociation_enthalpy_kj_per_mol": 473.1}
{"bond": "C-H", "radicals_formed": "CC(C)(C)CC=Cc1cc[c]c(CO)c1 + hydrogen atom ([H])", "bond_dissociation_enthalpy_kj_per_mol": 472.7}
{"bond": "C-H", "radicals_formed": "CC(C)(C)CC=Cc1[c]c(CO)ccc1 + hydrogen atom ([H])", "bond_dissociation_enthalpy_kj_per_mol": 471.4}
{"bond": "C-H", "radicals_formed": "CC(C)(C)CC=Cc1c[c]cc(CO)c1 + hydrogen atom ([H])", "bond_dissociation_enthalpy_kj_per_mol": 470.6}
{"bond": "C-H", "radicals_formed": "CC(C)(C)C[C]=Cc1cccc(CO)c1 + hydrogen atom ([H])", "bond_dissociation_enthalpy_kj_per_mol": 448.1}
{"bond": "O-H", "radicals_formed": "CC(C)(C)CC=Cc1cccc(C[O])c1 + hydrogen atom ([H])", "bond_dissociation_enthalpy_kj_per_mol": 438.9}
{"bond": "C-H", "radicals_formed": "CC(C)(C)CC=[C]c1cccc(CO)c1 + hydrogen atom ([H])", "bond_dissociation_enthalpy_kj_per_mol": 434.0}
{"bond": "C-C", "radicals_formed": "[CH2]C(C)(C)C + [CH]=Cc1cccc(CO)c1", "bond_dissociation_enthalpy_kj_per_mol": 429.8}
{"bond": "C-H", "radicals_formed": "[CH2]C(C)(C)CC=Cc1cccc(CO)c1 + hydrogen atom ([H])", "bond_dissociation_enthalpy_kj_per_mol": 428.4}
{"bond": "C-C", "radicals_formed": "CC(C)(C)CC=Cc1c[c]ccc1 + [CH2]O", "bond_dissociation_enthalpy_kj_per_mol": 414.2}
{"bond": "C-C", "radicals_formed": "methyl radical ([CH3]) + C[C](C)CC=Cc1cccc(CO)c1", "bond_dissociation_enthalpy_kj_per_mol": 366.7}
{"bond": "C-H", "radicals_formed": "CC(C)(C)[CH]C=Cc1cccc(CO)c1 + hydrogen atom ([H])", "bond_dissociation_enthalpy_kj_per_mol": 352.5}
{"bond": "C-H", "radicals_formed": "CC(C)(C)CC=Cc1cccc([CH]O)c1 + hydrogen atom ([H])", "bond_dissociation_enthalpy_kj_per_mol": 348.3}
{"bond": "C-O", "radicals_formed": "[CH2]c1cccc(C=CCC(C)(C)C)c1 + hydroxyl radical ([OH])", "bond_dissociation_enthalpy_kj_per_mol": 340.2}
{"bond": "C-C", "radicals_formed": "tert-butyl radical (C[C](C)C) + [CH2]C=Cc1cccc(CO)c1", "bond_dissociation_enthalpy_kj_per_mol": 284.9}

### COc1cc([N+](=O)[O-])no1

{"bond": "C-H", "radicals_formed": "COc1[c]c([N+](=O)[O-])no1 + hydrogen atom ([H])", "bond_dissociation_enthalpy_kj_per_mol": 519.1}
{"bond": "C-O", "radicals_formed": "methoxy radical (C[O]) + O=[N+]([O-])c1c[c]on1", "bond_dissociation_enthalpy_kj_per_mol": 465.7}
{"bond": "C-H", "radicals_formed": "[CH2]Oc1cc([N+](=O)[O-])no1 + hydrogen atom ([H])", "bond_dissociation_enthalpy_kj_per_mol": 421.5}
{"bond": "C-N", "radicals_formed": "COc1c[c]no1 + O=[N+][O-]", "bond_dissociation_enthalpy_kj_per_mol": 287.5}
{"bond": "C-O", "radicals_formed": "methyl radical ([CH3]) + [O]c1cc([N+](=O)[O-])no1", "bond_dissociation_enthalpy_kj_per_mol": 247.3}

### CC(C)(C)CC#CCN

{"bond": "C-C", "radicals_formed": "[CH2]C(C)(C)C + [C]#CCN", "bond_dissociation_enthalpy_kj_per_mol": 525.4}
{"bond": "C-C", "radicals_formed": "[C]#CCC(C)(C)C + [CH2]N", "bond_dissociation_enthalpy_kj_per_mol": 486.3}
{"bond": "C-H", "radicals_formed": "[CH2]C(C)(C)CC#CCN + hydrogen atom ([H])", "bond_dissociation_enthalpy_kj_per_mol": 429.3}
{"bond": "N-H", "radicals_formed": "CC(C)(C)CC#CC[NH] + hydrogen atom ([H])", "bond_dissociation_enthalpy_kj_per_mol": 422.5}
{"bond": "C-H", "radicals_formed": "CC(C)(C)[CH]C#CCN + hydrogen atom ([H])", "bond_dissociation_enthalpy_kj_per_mol": 375.1}
{"bond": "C-C", "radicals_formed": "methyl radical ([CH3]) + C[C](C)CC#CCN", "bond_dissociation_enthalpy_kj_per_mol": 371.7}
{"bond": "C-H", "radicals_formed": "CC(C)(C)CC#C[CH]N + hydrogen atom ([H])", "bond_dissociation_enthalpy_kj_per_mol": 342.3}
{"bond": "C-C", "radicals_formed": "tert-butyl radical (C[C](C)C) + [CH2]C#CCN", "bond_dissociation_enthalpy_kj_per_mol": 320.4}
{"bond": "C-N", "radicals_formed": "[CH2]C#CCC(C)(C)C + amino radical ([NH2])", "bond_dissociation_enthalpy_kj_per_mol": 306.9}